Calculated isomers (isolated molecules, 298.15 K)

**C6H10O2 (±0.4 kcal/mol)**

isomer: enthalpy above the lowest of these (kcal/mol)
- C[C@@H](C(=O)O)C1CC1: 0.0
- C1C[C@@H]2OCO[C@@H]2C1: 6.5

**C11H21F2N3Si (±0.3 kcal/mol)**

- CN1CCCC[C@@]1(C(F)F)[Si@@](C)(CN)CC#N: 0.0
- CN1CCCC[C@@]1(C(F)F)[Si@](C)(CN)CC#N: 1.9

**C6H9F3O4 (±0.2 kcal/mol)**

- CC(=O)OC[C@@H](O)[C@H](O)C(F)(F)F: 0.0
- CC(=O)OC[C@@H](O)[C@@H](O)C(F)(F)F: 0.9

**C10H18ClNO (±0.2 kcal/mol)**

- CO[C@@H]1CCC[C@]2(Cl)CCCN[C@H]12: 0.0
- CO[C@@H]1CCC[C@@]2(Cl)CCCN[C@H]12: 2.9
- CO[C@@H]1CCC[C@@]2(Cl)CCCN[C@@H]12: 3.6
- CO[C@@H]1CCC[C@]2(Cl)CCCN[C@@H]12: 6.2

**C5H9NO3S (±0.5 kcal/mol)**

- NCCC(=S)OCC(=O)O: 0.0
- CS(=O)(=O)/C=C/[C@@H](N)C=O: 33.2
- CSC[C@@H](N=O)OC(C)=O: 49.0

**C8H15Cl (±0.4 kcal/mol)**

- CC(C)[C@@H]1CC[C@@H](Cl)C1: 0.0
- CC(C)[C@@H]1CC[C@H]1CCl: 18.3

**C12H16FN3O2 (±0.8 kcal/mol)**

- O=C(Nc1cncc(F)n1)[C@@H]1CCCCCOC1: 0.0
- Fc1ncnn1/C=C/[C@@H]1CCC[C@H]2OCO[C@H]2C1: 32.5
- CC(C)(C#C[C@@H]1Cc2nnn(CO)c2CO1)CF: 66.2

**C5H10BrNO (±0.4 kcal/mol)**

- O[C@@H]1NCCC[C@@H]1Br: 0.0
- N[C@@H]1COCC[C@H]1Br: 6.9
- NC[C@@H]1CO[C@@H](Br)C1: 9.4
- CCOC[N@@]1C[C@@H]1Br: 43.6